# Calculated geometry and vibrations (gas phase, Å, at the energy minimum)

## N[C@H](O)c1ccc([C@@H](O)[C@H]2Cc3ccccc32)nc1S[C@@H]1CN1, C17H19N3O2S

Vibrational wavenumbers, cm⁻¹: 21, 25, 37, 49, 61, 75, 77, 99, 107, 150, 168, 185, 195, 237, 250, 251, 271, 301, 306, 361, 389, 400, 406, 410, 448, 456, 475, 491, 503, 513, 536, 564, 620, 640, 661, 683, 694, 714, 728, 758, 763, 792, 796, 834, 859, 862, 883, 890, 896, 916, 921, 940, 953, 970, 993, 997, 997, 999, 1013, 1021, 1097, 1098, 1117, 1118, 1125, 1139, 1142, 1155, 1161, 1168, 1178, 1197, 1206, 1217, 1224, 1229, 1237, 1246, 1268, 1279, 1297, 1299, 1308, 1329, 1346, 1365, 1375, 1396, 1424, 1438, 1458, 1467, 1488, 1492, 1497, 1510, 1617, 1628, 1640, 1645, 1656, 3011, 3044, 3058, 3070, 3131, 3134, 3171, 3171, 3182, 3190, 3193, 3199, 3218, 3228, 3494, 3504, 3586, 3695, 3823
Zero-point energy: 213.0 kcal/mol
Entropy at 298.15 K (vibrations below 60 cm^-1 counted as 60): 632.9 J/(mol K)
Rotational constants (GHz): 0.351, 0.180, 0.152

42
N[C@H](O)c1ccc([C@@H](O)[C@H]2Cc3ccccc32)nc1S[C@@H]1CN1 C17H19N3O2S
N 0.4249 -0.4355 -4.4885
C 1.6168 -0.8825 -3.7885
O 2.0652 -2.0782 -4.3802
C 1.4199 -1.1503 -2.3140
C 1.2945 -2.4371 -1.8089
C 1.0502 -2.6321 -0.4536
C 0.9629 -1.5180 0.3661
C 0.6337 -1.5897 1.8396
O 1.1715 -0.4784 2.5179
C -0.8863 -1.6603 2.0105
C -1.4071 -1.3833 3.4695
C -2.1296 -0.1858 2.8818
C -2.9599 0.8787 3.1854
C -3.3098 1.7048 2.1129
C -2.8528 1.4601 0.8140
C -2.0178 0.3772 0.5198
C -1.6741 -0.4273 1.5931
N 1.1083 -0.2746 -0.0998
C 1.3177 -0.0921 -1.3978
S 1.4425 1.5751 -1.9753
C 1.0683 2.4609 -0.4859
C 1.5686 3.8464 -0.3636
N 2.1763 2.7583 0.4163
H 0.2240 0.5314 -4.2672
H -0.3731 -0.9893 -4.2005
H 2.3654 -0.0919 -3.9078
H 1.9511 -1.9548 -5.3263
H 1.3958 -3.2739 -2.4840
H 0.9460 -3.6261 -0.0420
H 1.0757 -2.4910 2.2712
H 1.2858 0.1989 1.8363
H -1.2560 -2.5940 1.5815
H -2.0460 -2.1638 3.8796
H -0.6123 -1.1393 4.1711
H -3.3261 1.0792 4.1827
H -3.9547 2.5555 2.2857
H -3.1606 2.1266 0.0194
H -1.6741 0.1984 -0.4903
H 0.1075 2.2170 -0.0540
H 0.9304 4.5590 0.1389
H 2.2091 4.2493 -1.1345
H 1.8281 2.7724 1.3691

## N[C@H](O)c1ccc([C@@H](O)[C@@H]2Cc3ccccc32)nc1S[C@H]1CN1, C17H19N3O2S

Vibrational wavenumbers, cm⁻¹: 13, 25, 34, 50, 54, 75, 86, 108, 114, 154, 155, 187, 190, 234, 248, 271, 284, 306, 324, 350, 357, 399, 403, 426, 432, 434, 461, 494, 505, 515, 527, 585, 593, 640, 653, 678, 691, 696, 722, 753, 790, 798, 820, 843, 851, 867, 868, 873, 884, 905, 927, 953, 954, 983, 998, 1002, 1005, 1020, 1024, 1075, 1086, 1095, 1105, 1108, 1116, 1140, 1143, 1158, 1163, 1168, 1170, 1202, 1207, 1215, 1231, 1232, 1247, 1247, 1252, 1268, 1297, 1306, 1314, 1325, 1330, 1353, 1372, 1383, 1428, 1448, 1469, 1476, 1482, 1492, 1496, 1508, 1616, 1629, 1640, 1643, 1644, 3022, 3051, 3066, 3067, 3122, 3134, 3174, 3174, 3184, 3193, 3194, 3201, 3206, 3230, 3502, 3506, 3602, 3746, 3751
Zero-point energy: 213.0 kcal/mol
Entropy at 298.15 K (vibrations below 60 cm^-1 counted as 60): 632.5 J/(mol K)
Rotational constants (GHz): 0.391, 0.148, 0.129

42
N[C@H](O)c1ccc([C@@H](O)[C@@H]2Cc3ccccc32)nc1S[C@H]1CN1 C17H19N3O2S
N -0.3739 -3.5402 3.5198
C 0.7031 -2.9390 2.7576
O 1.4551 -2.1079 3.6085
C 0.1264 -2.2037 1.5691
C 0.5572 -2.5165 0.2879
C 0.0778 -1.8126 -0.8098
C -0.8352 -0.7951 -0.5808
C -1.3622 0.0964 -1.6781
O -2.7218 0.4095 -1.4639
C -0.5276 1.3701 -1.7569
C -0.8072 2.2300 -3.0418
C 0.6343 1.9515 -3.4291
C 1.6036 2.1881 -4.3874
C 2.8642 1.6400 -4.1282
C 3.1256 0.9072 -2.9670
C 2.1378 0.6766 -2.0040
C 0.8927 1.2159 -2.2790
N -1.2806 -0.4924 0.6432
C -0.8184 -1.1699 1.6881
S -1.4383 -0.6902 3.2844
C -1.9569 0.9672 2.9140
C -1.7337 1.9607 3.9884
N -0.9763 2.0327 2.7299
H 0.0045 -4.1312 4.2484
H -0.9771 -4.0985 2.9304
H 1.4336 -3.6603 2.3797
H 0.8342 -1.4855 4.0066
H 1.2841 -3.3081 0.1550
H 0.4097 -2.0354 -1.8134
H -1.2991 -0.4280 -2.6340
H -2.8147 0.5119 -0.5090
H -0.6245 1.9144 -0.8150
H -1.0387 3.2743 -2.8416
H -1.5738 1.8117 -3.6932
H 1.4219 2.7606 -5.2864
H 3.6645 1.7886 -4.8400
H 4.1211 0.5140 -2.8125
H 2.3567 0.1164 -1.1051
H -2.8288 1.0434 2.2832
H -2.4559 2.7504 4.1298
H -1.2187 1.6256 4.8784
H -0.0447 1.6574 2.8738